## Conformers of CC[C@@H]1N[C@H](Br)C[C@H]([P@](C)CNC(C)=O)N1, calculated (isolated molecules, atoms numbered as in the SMILES, hydrogens last, ±0.1 kcal/mol)

{"conformer": "1", "shape": "C1-C2-C3-N4 -64°; C7-C8-P9-C10 -71°; C8-P9-C11-N12 -70°; P9-C11-N12-C13 101°; C11-N12-C13-C14 -176°; C2 on C3 equatorial; Br6 on C5 equatorial; P9 on C8 equatorial; hydrogen bond N16-H···O15 2.05 Å", "relative_energy_kcal_per_mol": 0.00}
{"conformer": "2", "shape": "C1-C2-C3-N4 -65°; C7-C8-P9-C10 59°; C8-P9-C11-N12 -62°; P9-C11-N12-C13 -147°; C11-N12-C13-C14 -180°; C2 on C3 equatorial; Br6 on C5 equatorial; P9 on C8 equatorial; hydrogen bond N12-H···N16 2.18 Å", "relative_energy_kcal_per_mol": 0.71}
{"conformer": "3", "shape": "C1-C2-C3-N4 177°; C7-C8-P9-C10 -83°; C8-P9-C11-N12 73°; P9-C11-N12-C13 -104°; C11-N12-C13-C14 -171°; C2 on C3 equatorial; Br6 on C5 equatorial; P9 on C8 equatorial; hydrogen bond N16-H···O15 2.19 Å", "relative_energy_kcal_per_mol": 1.65}
{"conformer": "4", "shape": "C1-C2-C3-N4 65°; C7-C8-P9-C10 174°; C8-P9-C11-N12 59°; P9-C11-N12-C13 -99°; C11-N12-C13-C14 -179°; C2 on C3 equatorial; Br6 on C5 equatorial; P9 on C8 equatorial", "relative_energy_kcal_per_mol": 1.94}
{"conformer": "5", "shape": "C1-C2-C3-N4 -64°; C7-C8-P9-C10 58°; C8-P9-C11-N12 -171°; P9-C11-N12-C13 -97°; C11-N12-C13-C14 178°; C2 on C3 equatorial; Br6 on C5 equatorial; P9 on C8 equatorial", "relative_energy_kcal_per_mol": 2.62}